**Reaction thermochemistry (computed, isolated molecules, 298.15 K, machine-learned potential, ±3 kJ/mol)**

reaction: type, reaction enthalpy (kJ/mol)
Cc1scnc1S(C)=O + O = CSc1ncsc1C + OO: reverse of the oxidation of the sulfur atom with hydrogen peroxide, 207